## Electron affinities of radicals, computed (isolated molecules, 298.15 K, machine-learned potential, ±0.6 kcal/mol)

radical                         anion                            electron affinity (kcal/mol)
C=Cc1cccc2ccc([NH])cc12         C=Cc1cccc2ccc([NH-])cc12         45.3
[CH2]C(=O)Nc1ccc2cccc(C=C)c2c1  C=Cc1cccc2ccc(NC([CH2-])=O)cc12  47.9
C=Cc1cccc2ccc([O])cc12          C=Cc1cccc2ccc([O-])cc12          57.1
C=Cc1cccc2ccc([N]C(C)=O)cc12    C=Cc1cccc2ccc([N-]C(C)=O)cc12    64.3